Geometry and vibrations, computed (gas phase, Å, at the energy minimum):

C=C[C@H]1CCC[C@H](C(=O)OC)C1, C10H16O2

28
C=C[C@H]1CCC[C@H](C(=O)OC)C1
C -0.9749 2.5137 -1.1258
C -0.2584 3.6353 -1.1812
H -0.8225 -2.4676 0.8852
H 3.1079 -1.4998 1.8383
O 1.6173 -2.2831 0.6239
H -0.6035 4.4994 -1.7303
H -1.9287 2.4663 -1.6458
H -1.7089 1.7169 1.3813
C -0.5651 1.2757 -0.3921
H -1.9944 -0.6495 2.1221
H -2.5782 0.7760 0.1795
H -0.0200 -2.0060 -1.4220
C 1.3671 -1.1784 -0.1022
H -0.2966 -0.2587 1.9240
O 2.1871 -0.3115 -0.2733
C -1.0837 -1.5388 0.3820
H 3.6797 -2.3265 0.3817
C -1.6046 0.8991 0.6669
H 0.3884 1.4700 0.1059
H 2.9807 -3.2778 1.7224
H -1.2823 -0.0222 -1.9502
H 0.4282 0.3777 -2.0815
C -0.3608 0.1181 -1.3768
H -2.0380 -1.6981 -0.1270
C -0.0332 -1.2011 -0.6811
C -1.2364 -0.3973 1.3797
C 2.9367 -2.3434 1.1749
H 0.6971 3.7117 -0.6784

Harmonic vibrations (cm^-1): 30, 68, 82, 99, 157, 168, 199, 256, 264, 295, 329, 363, 401, 445, 491, 508, 580, 623, 678, 782, 805, 835, 877, 897, 912, 935, 946, 971, 1007, 1020, 1033, 1064, 1076, 1118, 1131, 1161, 1170, 1186, 1216, 1220, 1240, 1262, 1294, 1299, 1325, 1337, 1340, 1368, 1381, 1383, 1398, 1405, 1466, 1477, 1480, 1490, 1496, 1497, 1506, 1509, 1693, 1786, 3006, 3017, 3022, 3031, 3041, 3049, 3064, 3077, 3079, 3100, 3110, 3123, 3143, 3145, 3178, 3234
Zero-point energy: 647.5 kJ/mol
Entropy at 298.15 K (vibrations below 60 cm^-1 counted as 60): 457.4 J/(mol K)
Rotational constants (GHz): 1.580, 0.600, 0.507

C=C[C@H]1CCC[C@H](C(N)=O)C1, C9H15NO

26
C=C[C@H]1CCC[C@H](C(N)=O)C1
C -1.4778 0.8952 -0.2955
H 3.3848 -1.2299 -1.0607
H 2.5004 -1.6678 0.3539
H 0.1407 2.2296 1.5668
C 1.2473 0.5737 0.7997
H 0.0891 1.8135 -1.4484
H -0.8891 2.9544 -0.5431
O 2.5292 1.0759 -1.1867
N 2.6605 -1.0257 -0.3970
H 1.8793 0.5833 1.6940
H -2.1878 0.8972 -1.1237
H 0.5782 -1.4848 1.1200
C 0.1568 -0.4860 0.9933
H -0.3102 -0.7236 -1.0895
C -2.0865 -2.5908 -0.7508
H -0.3789 -0.2593 1.9202
C -0.4175 1.9720 -0.4953
C -0.8472 -0.4935 -0.1626
C -1.8876 -1.5466 0.0523
H -2.5110 -1.4267 0.9345
H -1.4817 -2.7346 -1.6371
H -2.0501 1.1034 0.6155
H -2.8540 -3.3236 -0.5479
C 2.1928 0.2542 -0.3556
H 1.4003 2.6857 0.4208
C 0.6199 1.9548 0.6231

Harmonic vibrations (cm^-1): 29, 68, 89, 131, 210, 219, 267, 292, 318, 347, 405, 447, 460, 506, 538, 563, 630, 675, 721, 802, 809, 870, 892, 917, 935, 948, 972, 1004, 1020, 1061, 1077, 1086, 1116, 1132, 1161, 1169, 1224, 1254, 1291, 1292, 1304, 1324, 1333, 1342, 1371, 1382, 1387, 1396, 1416, 1466, 1480, 1489, 1501, 1507, 1626, 1692, 1758, 3004, 3014, 3018, 3027, 3035, 3047, 3071, 3076, 3095, 3110, 3127, 3142, 3233, 3610, 3749
Zero-point energy: 604.6 kJ/mol
Entropy at 298.15 K (vibrations below 60 cm^-1 counted as 60): 433.6 J/(mol K)
Rotational constants (GHz): 1.564, 0.848, 0.662

C=C[C@H]1CCC[C@@H](C(N)=O)C1, C9H15NO

26
C=C[C@H]1CCC[C@@H](C(N)=O)C1
C 1.1013 0.7896 -1.5654
C -1.7808 -3.0806 -1.0600
C 0.9565 1.5845 -0.2742
H 0.3573 -1.6859 -0.5626
C -0.1450 -0.0417 -1.8440
H -0.8073 -0.8478 1.4531
N 1.3021 1.2801 3.1695
H -0.9973 0.6262 -2.0067
H 1.9680 0.1257 -1.4895
H 1.8650 2.1542 -0.0701
H 0.1387 2.3026 -0.3641
H 2.0065 0.5716 3.1157
C -0.6059 -0.1726 0.6188
C 0.6435 0.6616 0.9048
H -0.8935 -3.6919 -0.9556
H -0.0204 -0.6279 -2.7557
C -0.4709 -0.9767 -0.6763
C 0.4216 1.4912 2.1542
O -0.4794 2.3043 2.2398
H -1.4582 0.5078 0.5430
H 1.2951 1.4660 -2.3990
H 1.1726 1.7854 4.0267
H 1.4923 -0.0137 1.0591
C -1.7202 -1.7548 -0.9458
H -2.7131 -3.5884 -1.2603
H -2.6286 -1.1690 -1.0553

Harmonic vibrations (cm^-1): 22, 71, 100, 121, 137, 170, 255, 280, 290, 313, 361, 401, 477, 513, 529, 588, 634, 680, 764, 799, 848, 883, 895, 925, 933, 959, 976, 1004, 1021, 1060, 1085, 1091, 1117, 1130, 1148, 1181, 1234, 1258, 1280, 1299, 1305, 1320, 1332, 1350, 1372, 1376, 1383, 1392, 1433, 1465, 1488, 1491, 1496, 1509, 1625, 1693, 1762, 3002, 3010, 3016, 3021, 3032, 3037, 3076, 3078, 3081, 3088, 3130, 3143, 3233, 3609, 3753
Zero-point energy: 603.7 kJ/mol
Entropy at 298.15 K (vibrations below 60 cm^-1 counted as 60): 441.9 J/(mol K)
Rotational constants (GHz): 1.834, 0.650, 0.546

C=C[C@H]1CCC[C@H](C2CC2)C1, C11H18

29
C=C[C@H]1CCC[C@H](C2CC2)C1
H 1.7335 2.5803 -2.4491
H 0.7145 -1.3299 2.5912
H 0.8629 -2.0182 -1.0984
H 1.8168 -1.4925 0.2807
H -1.9804 1.6667 -0.1519
H 1.3435 0.8318 1.3004
C 0.4636 0.0004 -0.4622
H 0.0848 -3.1179 1.0088
H 2.2332 0.3283 -3.4600
C -2.5950 1.0687 0.5071
C 1.3343 0.4296 -2.8717
C -0.2592 -1.2878 2.0951
C -0.6206 0.1825 1.8460
H 0.4952 -0.1573 -3.2171
C 0.3512 0.7973 0.8387
H -2.7540 -0.2584 2.0982
C 1.0365 1.7769 -2.2661
C 0.8159 -1.4550 -0.1642
C -0.1875 -2.0827 0.7967
H -0.5010 0.7108 2.7984
H -0.5093 0.0100 -0.9654
H -3.6636 1.1079 0.3516
H 0.0776 1.8315 0.6194
H 2.4755 0.6841 -1.0038
C 1.4641 0.6349 -1.3910
C -2.0737 0.3158 1.4750
H -1.1742 -2.1025 0.3254
H -0.0002 2.0784 -2.2111
H -0.9845 -1.7335 2.7792

Harmonic vibrations (cm^-1): 73, 77, 122, 147, 162, 226, 278, 303, 375, 398, 435, 440, 466, 517, 576, 720, 773, 799, 815, 830, 867, 886, 896, 914, 932, 937, 973, 988, 1008, 1027, 1038, 1047, 1072, 1081, 1086, 1120, 1135, 1137, 1167, 1185, 1202, 1223, 1229, 1263, 1291, 1296, 1322, 1335, 1342, 1368, 1380, 1386, 1388, 1398, 1437, 1454, 1472, 1488, 1489, 1496, 1508, 1518, 1689, 3000, 3003, 3013, 3022, 3026, 3026, 3066, 3067, 3070, 3078, 3125, 3136, 3138, 3144, 3149, 3223, 3234, 3236
Zero-point energy: 698.4 kJ/mol
Entropy at 298.15 K (vibrations below 60 cm^-1 counted as 60): 424.3 J/(mol K)
Rotational constants (GHz): 1.670, 0.799, 0.640

C=C[C@H]1CCC[C@H](C=C)C1, C10H16

26
C=C[C@H]1CCC[C@H](C=C)C1
C 1.5938 -1.6625 0.3106
H -1.0841 -1.7031 -1.8247
H 1.6016 -2.7397 0.4530
H -2.4849 -1.8032 0.2129
H 0.1847 0.5609 -1.9348
C -0.4893 2.3850 -0.0939
H -0.2828 4.3727 0.5812
H 1.2908 -1.5301 -1.7562
H -0.4906 -2.9485 -0.7372
H 0.1107 0.7513 1.1031
C 2.3192 -0.9141 1.1409
C 0.6055 0.3253 -0.9517
C -0.1438 3.3215 0.7886
C 0.7663 -1.1921 -0.8556
C -1.6814 0.1974 0.0787
H 2.9013 -1.3694 1.9291
C -0.6107 -1.8692 -0.8528
H 0.2873 3.0556 1.7454
C -1.5129 -1.3090 0.2399
H 2.3597 0.1635 1.0604
H 1.5782 0.8184 -0.9062
H -2.1690 0.4087 -0.8795
H -1.0742 -1.5190 1.2193
H -0.9203 2.6861 -1.0453
H -2.3270 0.6008 0.8600
C -0.3280 0.9125 0.1149

Harmonic vibrations (cm^-1): 75, 85, 129, 148, 226, 273, 293, 321, 386, 405, 445, 490, 514, 582, 671, 726, 793, 818, 876, 894, 913, 932, 934, 953, 977, 1005, 1021, 1027, 1038, 1074, 1086, 1116, 1132, 1162, 1180, 1221, 1260, 1291, 1293, 1322, 1323, 1336, 1342, 1368, 1381, 1387, 1394, 1398, 1455, 1464, 1488, 1489, 1496, 1508, 1689, 1692, 3000, 3007, 3016, 3025, 3027, 3043, 3069, 3072, 3076, 3081, 3124, 3126, 3141, 3151, 3232, 3236
Zero-point energy: 620.4 kJ/mol
Entropy at 298.15 K (vibrations below 60 cm^-1 counted as 60): 408.6 J/(mol K)
Rotational constants (GHz): 1.832, 1.036, 0.797

C=C[C@H]1CCC[C@@H](C=C)C1, C10H16

26
C=C[C@H]1CCC[C@@H](C=C)C1
H -2.4200 -0.5341 0.0991
C -0.2819 1.2129 -0.3328
C 0.2597 -1.0421 0.7122
H 0.9507 -2.0786 3.1806
C 0.1278 3.6854 -0.4484
H -2.0077 1.1919 -1.6266
H -0.4748 3.8610 0.4336
H -0.6337 0.2827 -2.2361
C 0.8215 0.2539 0.1216
C -1.7793 -0.7760 -0.7540
H 1.4517 0.0056 -0.7407
H -0.0799 -2.0301 -1.1642
H -0.8737 1.4973 0.5444
H -1.0927 -2.6229 0.1428
C 1.3666 -1.9625 1.1191
H -2.4117 -1.2706 -1.4929
C 1.5867 -2.3893 2.3616
H 0.9166 2.3125 -1.8131
H 2.4042 -3.0568 2.5929
H -0.3236 -0.7893 1.6046
C -0.6718 -1.7176 -0.2972
H 1.4645 0.7469 0.8528
C 0.3051 2.4545 -0.9260
H 2.0248 -2.2935 0.3201
C -1.2067 0.5126 -1.3313
H 0.5775 4.5460 -0.9223

Harmonic vibrations (cm^-1): 64, 84, 109, 125, 233, 256, 297, 308, 355, 394, 405, 481, 524, 535, 662, 697, 798, 850, 882, 898, 931, 933, 935, 956, 982, 994, 1020, 1021, 1058, 1090, 1112, 1117, 1133, 1152, 1213, 1239, 1267, 1285, 1297, 1311, 1321, 1322, 1333, 1354, 1375, 1382, 1386, 1395, 1463, 1466, 1485, 1488, 1494, 1506, 1692, 1693, 3000, 3005, 3009, 3016, 3019, 3024, 3073, 3075, 3075, 3080, 3127, 3127, 3142, 3143, 3233, 3233
Zero-point energy: 619.3 kJ/mol
Entropy at 298.15 K (vibrations below 60 cm^-1 counted as 60): 416.1 J/(mol K)
Rotational constants (GHz): 2.137, 0.807, 0.629